Acidities of O=Cc1cnc(CO)nc1, calculated (gas phase, 298.15 K, from a machine-learned potential, ±0.5 kcal/mol):

{"ion_formed": "O=Cc1cnc(C[O-])nc1", "atom": "O", "deprotonation_enthalpy_kcal_per_mol": 368.8}